**Geometry, computed (isolated molecules, Å, at the energy minimum)**

46
C20H25F
C -1.9445 1.6298 -0.1987
H -0.3736 0.3154 -3.8265
C -0.6966 -1.9154 -0.2902
C -0.9314 -1.6308 -1.7774
C 2.8655 0.7546 2.7085
H 1.2059 -2.1239 2.0793
H -0.4699 3.1077 0.0739
C 1.6437 2.2448 -2.2778
C -1.4778 -1.9631 2.6670
H -0.0224 -2.1721 -3.6755
H -1.3790 -1.8071 3.7393
C 2.6447 -0.5974 2.4763
H 3.4736 -1.2915 2.4776
C 0.4205 1.8301 -2.6068
H 1.5900 -0.5319 -1.6681
H -2.5014 -0.9510 0.3533
H 0.8427 -2.8147 -2.2822
C -1.1331 -0.6787 1.9366
C -1.1287 -0.0871 -1.8683
H -2.1031 0.1658 -2.2892
H -2.2268 3.6861 0.1580
C -1.5257 2.8748 0.0228
C -1.4202 -0.7844 0.4347
H 2.4591 1.5526 -2.1190
H -0.0230 0.7269 -0.1961
H -0.3372 1.8471 2.4864
H 1.9459 2.6843 2.9033
C 0.2872 -1.9523 -2.6519
H -0.8247 -2.7803 2.3712
H -3.0117 1.4305 -0.2455
H -1.0401 -2.9077 0.0005
H 3.8668 1.1198 2.8873
C 1.3551 -1.0669 2.2478
H -1.8210 -2.1617 -2.1160
C 1.7865 1.6314 2.7166
C 1.0928 -0.6553 -2.6348
C 0.2683 -0.1909 2.2405
H 0.3739 -1.8549 -0.0750
H -2.5061 -2.2415 2.4408
H 1.8601 3.2971 -2.1600
H -0.3594 2.5701 -2.7492
C 0.0079 0.4059 -2.8023
C -1.0573 0.4449 -0.4161
F -2.0303 0.2839 2.4313
C 0.4982 1.1638 2.4839
H 1.8565 -0.6066 -3.4101

Structure: C=C[C@@H]1[C@@H]2[C@@H](CC[C@@H]2C=C)C[C@H]1[C@](C)(F)c1ccccc1

46
C20H25F
H -1.6653 2.0686 -0.9114
C 2.8343 0.0373 0.1683
H -1.2151 0.8474 2.8070
H 4.3811 -1.2253 -0.6076
C 1.0283 1.5754 1.0162
C -1.8716 -0.6587 -0.1335
C -2.3802 -0.1636 1.2554
H -2.3639 -3.5521 1.5617
H 2.5572 -0.6714 0.9383
H -0.8169 2.3620 -3.1653
C 3.5673 1.8296 -1.8142
C -1.7662 -2.5240 -2.4547
C 3.8671 -0.2794 -0.7050
H 2.3221 2.5202 2.4396
C -0.6134 0.1709 -0.4644
H 2.0021 3.0814 -1.0400
F 0.4882 2.8178 0.6546
H -3.2617 -1.3833 2.8616
C -0.0899 0.5366 0.9428
C -2.4540 -1.4265 2.1322
H -1.7996 -3.2041 -3.2938
C 4.2375 0.6180 -1.7015
H 0.1987 0.8250 -2.9971
C -0.9671 1.3471 -1.3232
H 0.1175 -0.4375 -1.0023
H -1.8108 -1.4656 -2.6746
H -1.5180 -1.5429 2.6872
C -1.3598 0.8810 1.7269
H -1.6800 1.8904 1.4683
C -2.5870 -2.5737 1.1358
C 2.5300 2.1457 -0.9417
C -1.6671 -2.9861 -1.2080
C -1.6029 -2.1585 0.0374
C 1.5573 1.7461 2.4303
H 5.0412 0.3738 -2.3816
H 0.3282 -0.3835 1.3661
H -1.6093 -4.0599 -1.0559
H 2.0007 0.8169 2.7848
H -2.6356 -0.5218 -0.8997
H 0.7520 2.0345 3.1027
H 3.8475 2.5328 -2.5862
H -0.5954 -2.2803 0.4603
H -3.5983 -2.6074 0.7222
H -3.3733 0.2763 1.1684
C 2.1535 1.2512 0.0557
C -0.5095 1.5195 -2.5623

Structure: C=C[C@@H]1[C@@H]2[C@@H](CC[C@H]2C=C)C[C@@H]1[C@](C)(F)c1ccccc1

46
C20H25F
H 0.1808 -4.8251 -3.4778
C 0.9213 -3.0148 -0.7098
H 1.9281 -0.9265 -3.1681
H 0.4168 3.2647 3.3677
H 3.7120 -0.2348 0.6832
C -1.9323 -0.5930 -1.7421
H -2.6125 -1.0842 -1.0582
C 0.2473 1.6161 1.9139
H -4.3770 1.8577 0.1033
C -1.2750 3.4678 1.9629
C -4.0976 1.3764 1.0316
H -0.1817 0.5203 -2.0085
H 0.0615 -4.9536 -1.0067
H 0.8085 -1.1652 1.2663
F 2.1543 0.3908 -1.2898
C 0.5377 -4.0037 -2.8730
H -2.2245 2.8780 0.0585
C 0.9471 -0.2901 0.6291
C -2.8840 1.5476 1.5550
C -0.8403 0.0304 -1.3006
C 1.5256 -1.8103 -2.6964
H 1.1373 -2.8086 -4.5510
H 2.0904 0.4923 2.3492
H -2.1693 -0.6312 -2.7958
H 0.8942 3.6507 1.7156
H 3.2000 -1.9293 0.8030
C 3.2960 -1.0758 0.1332
H -4.8388 0.7552 1.5137
C -1.8136 2.3995 0.9476
H 0.0422 2.2163 -0.0953
C 0.4696 -4.0749 -1.4861
H 3.9751 -1.3459 -0.6733
C 1.4372 -1.8654 -1.3077
C 1.5014 0.8656 1.5123
C -0.5382 1.6168 0.6192
C 1.9383 -0.7195 -0.4519
H -1.9005 3.4691 2.8560
C 1.0740 -2.8711 -3.4736
H -0.3049 1.0176 2.6499
H -1.3286 4.4699 1.5401
H -1.2263 -0.4074 0.7184
C -0.4921 0.1677 0.1476
H 2.1373 1.5199 0.9114
H 0.8574 -3.0871 0.3677
C 0.1869 3.0783 2.3199
H -2.6414 1.0490 2.4894

Structure: C=C[C@@H]1[C@@H]2[C@H](CC[C@@H]2C=C)C[C@@H]1[C@](C)(F)c1ccccc1

46
C20H25F
C 1.1974 0.1045 2.0187
H 2.0245 -0.1033 -0.4223
C 3.5625 2.1228 -0.2155
H 1.7759 -0.8172 1.9263
H 2.2050 2.1923 -4.4741
C 1.5335 0.8532 -0.1914
H -1.6945 -0.1467 -3.0750
H -0.4657 1.5937 -0.1140
C -2.2275 -2.7222 -0.2563
H -1.0862 -3.0676 2.7006
C -1.3743 0.4017 -2.2006
C -3.0821 -0.8235 0.9381
C -0.1645 -0.0494 1.2800
H -2.9487 -0.0109 1.6396
H 1.4808 3.3701 -3.2472
H -0.0833 -1.0986 -1.5274
H -1.4458 -1.4519 3.3191
H 0.2378 -2.0002 3.2024
H -3.6087 -3.7038 -1.5660
C 2.2159 1.9542 -0.9945
C -4.5134 -2.0253 -0.5823
H -5.4731 -2.1546 -1.0620
C -0.4939 -0.1126 -1.3431
F 0.2676 -2.2818 0.6294
H 2.9576 0.7487 -2.6728
C 3.3828 1.4384 1.1706
C -3.4656 -2.8932 -0.8652
C -2.0192 -1.6740 0.6366
C -0.6752 -1.4893 1.3112
C 0.0277 0.6170 -0.1466
H 1.0634 0.3179 3.0784
H 3.8092 3.1790 -0.1176
C 2.4233 1.6669 -2.4436
H 3.7749 2.0450 1.9853
C 2.0188 2.4509 -3.4417
H -0.9108 0.5407 1.8137
H -1.8020 1.3843 -2.0446
H -1.4119 -3.3893 -0.4910
H 4.3763 1.6604 -0.7743
H -5.1290 -0.3167 0.5633
C -4.3191 -0.9933 0.3289
H 3.9034 0.4790 1.1908
H 1.3899 2.1625 1.4662
C -0.7407 -2.0358 2.7290
H 1.6244 2.8702 -0.8983
C 1.8828 1.2077 1.2394

Structure: C=C[C@@H]1[C@@H]2[C@H](CC[C@H]2C=C)C[C@@H]1[C@](C)(F)c1ccccc1

29
C11H17F
H -2.1556 -1.1063 0.6731
C 1.1991 0.1804 -2.0803
H -0.9535 0.6497 -0.6469
C 0.9607 -0.0705 1.8177
C -0.5787 -0.3814 -0.6279
C -0.8551 2.2445 2.2617
H 1.1188 1.5553 0.3854
H -0.1218 -0.1313 -3.8086
H -1.5185 3.0886 2.3828
H 2.5588 0.5525 0.5051
H 1.3344 -1.3240 -0.5667
H 2.2191 0.0529 -2.4382
H -0.7902 -0.8559 2.7581
C -0.9189 -1.0505 -1.9608
H -2.4177 0.9096 1.9541
C -1.3396 1.0258 2.0260
H 0.9364 1.2389 -2.1579
C 0.2206 -0.6459 -2.9131
H 1.4175 -1.0563 1.9421
F 0.8716 -1.8015 -3.3617
H 1.2922 0.5309 2.6656
C -1.0649 -1.0408 0.6475
H 0.2052 2.4375 2.3455
C 1.4673 0.5259 0.4996
H -0.8933 -2.1370 -1.8627
H -1.8998 -0.7726 -2.3428
C -0.5610 -0.2537 1.8723
H -0.6784 -2.0635 0.6895
C 0.9454 -0.3012 -0.6583

Structure: C=C[C@@H]1CC[C@@H]2C[C@@H](F)C[C@H]2C1

29
C11H17F
H 0.2861 -0.6676 1.7819
C -1.6524 -1.0349 -0.3173
H -0.2777 1.2477 0.2561
C 0.1169 0.7121 -0.6160
H -1.8754 -1.2481 2.5054
C -2.4888 -0.3140 0.7064
H 3.2979 0.1965 0.2714
H 2.1556 0.9896 1.3543
H -1.7841 0.6660 -1.6562
C -2.5112 -0.5191 2.0228
C 0.9521 1.6837 -1.4386
C -1.0195 -0.0256 -1.2938
H 0.4680 2.6308 -1.6696
H -2.3468 -1.6528 -0.8971
C 0.6013 -1.2293 0.8998
F 1.9986 3.0319 0.2265
H -3.1793 0.0449 2.6575
C 2.3148 0.6607 0.3261
C 1.1797 -0.2635 -0.1164
H -0.2102 -2.5978 -0.5340
H 1.2444 1.2083 -2.3792
C -0.5882 -1.9667 0.2753
C 2.1948 1.9019 -0.5760
H 1.3505 -1.9530 1.2278
H -1.0477 -2.6405 1.0000
H -3.1569 0.4381 0.2957
H -0.6301 -0.5615 -2.1652
H 1.5171 -0.8420 -0.9875
H 3.0904 2.1043 -1.1601

Structure: C=C[C@@H]1CC[C@@H]2C[C@H](F)C[C@H]2C1